Calculated vibrations (gas phase, harmonic)

C1CNc2[nH]nnc2C1, C5H8N4

Vibrational wavenumbers, cm⁻¹: 120, 222, 310, 335, 393, 439, 486, 511, 619, 690, 699, 720, 778, 875, 891, 960, 1009, 1012, 1026, 1097, 1113, 1202, 1208, 1232, 1255, 1299, 1310, 1356, 1377, 1381, 1391, 1470, 1486, 1500, 1516, 1574, 1669, 2996, 3042, 3052, 3095, 3104, 3109, 3566, 3677
Zero-point energy: 371.9 kJ/mol
Entropy at 298.15 K (vibrations below 60 cm^-1 counted as 60): 343.9 J/(mol K)
Rotational constants (GHz): 3.499, 1.592, 1.138

CC(C)(C)/N=C/C=C\CC#N, C9H14N2

Vibrational wavenumbers, cm⁻¹: 10, 56, 74, 109, 153, 181, 222, 234, 280, 324, 333, 348, 352, 357, 426, 440, 502, 521, 546, 697, 697, 811, 927, 930, 940, 941, 961, 979, 988, 996, 1003, 1054, 1054, 1079, 1222, 1250, 1264, 1267, 1280, 1309, 1392, 1397, 1408, 1425, 1436, 1451, 1481, 1492, 1493, 1505, 1510, 1526, 1659, 1702, 2300, 3032, 3034, 3038, 3065, 3069, 3105, 3108, 3114, 3114, 3120, 3123, 3128, 3170, 3190
Zero-point energy: 560.5 kJ/mol
Entropy at 298.15 K (vibrations below 60 cm^-1 counted as 60): 461.5 J/(mol K)
Rotational constants (GHz): 2.052, 0.503, 0.445

CC(C)(C)/N=C\C=C/CC#N, C9H14N2

Vibrational wavenumbers, cm⁻¹: 16, 28, 81, 126, 172, 200, 202, 223, 254, 287, 292, 338, 354, 392, 405, 411, 510, 531, 594, 705, 728, 763, 891, 931, 932, 938, 941, 950, 964, 1001, 1015, 1058, 1060, 1131, 1236, 1243, 1264, 1268, 1285, 1320, 1400, 1402, 1408, 1432, 1458, 1473, 1481, 1490, 1493, 1508, 1510, 1523, 1654, 1694, 2301, 3036, 3042, 3045, 3056, 3100, 3114, 3115, 3122, 3126, 3136, 3136, 3137, 3172, 3233
Zero-point energy: 561.3 kJ/mol
Entropy at 298.15 K (vibrations below 60 cm^-1 counted as 60): 461.0 J/(mol K)
Rotational constants (GHz): 3.086, 0.396, 0.395